Bonds broken and formed, calculated (gas phase, 298.15 K, bond dissociation enthalpies in kcal/mol, from a machine-learned potential, ±0.5 kcal/mol)

O=C(CO)Cc1ccccc1 + F → OCF + O=CCc1ccccc1; broken C-C in O=C(CO)Cc1ccccc1 82.7, F-H in F 136.3; formed C-F in OCF 116.6, C-H in O=CCc1ccccc1 89.4; ΔH 219.0 - 206.0 = 13.0 kcal/mol